A distorted molecule: calculated positions (bohr) and forces (hartree/bohr, ±0.00018); atoms in the order of the SMILES, hydrogens last

CC(=O)Oc1cc(C(C)(C)C)[nH]n1

Energy above the relaxed shape: 0.0243 hartree

atom x y z Fx Fy Fz
C1 4.364 6.395 5.606 0.0314 0.0258 -0.0047
C2 3.042 4.193 4.530 0.0213 0.0731 -0.0736
O3 2.314 2.447 5.559 -0.0327 -0.0841 0.0546
O4 2.719 4.539 1.891 0.0351 0.0444 0.0572
C5 1.586 2.855 0.538 -0.0293 -0.0323 -0.0613
C6 0.470 0.501 1.111 -0.0017 0.0065 -0.0357
C7 -0.422 -0.330 -1.265 0.0015 -0.0107 0.0285
C8 -1.820 -2.726 -1.937 0.0059 -0.0108 -0.0091
C9 -0.313 -4.231 -3.967 0.0428 0.0004 0.0448
C10 -4.399 -2.094 -3.024 -0.0105 0.0011 -0.0294
C11 -2.179 -4.389 0.427 -0.0040 -0.0026 -0.0216
N12 0.199 1.452 -2.945 0.0042 -0.0026 0.0333
N13 1.406 3.453 -1.957 0.0035 -0.0038 0.0253
H14 3.344 8.173 5.259 0.0002 -0.0091 0.0007
H15 6.273 6.681 4.674 -0.0229 -0.0068 0.0097
H16 4.656 6.139 7.628 -0.0022 -0.0010 -0.0036
H17 0.424 -0.422 2.877 -0.0032 -0.0071 0.0091
H18 -1.197 -5.975 -4.438 -0.0107 -0.0127 -0.0037
H19 1.668 -4.725 -3.147 -0.0330 0.0073 -0.0127
H20 0.065 -3.181 -5.634 -0.0012 0.0117 -0.0161
H21 -5.563 -1.008 -1.737 -0.0020 -0.0008 0.0050
H22 -5.414 -3.849 -3.605 0.0065 0.0121 0.0073
H23 -4.243 -0.926 -4.791 0.0007 -0.0096 0.0145
H24 -0.373 -4.932 1.173 0.0084 0.0014 0.0092
H25 -3.325 -3.377 1.775 -0.0006 0.0000 0.0084
H26 -3.130 -6.167 -0.094 -0.0001 0.0084 0.0003
H27 -0.230 1.457 -4.720 -0.0073 0.0018 -0.0364